Vibrations (computed, isolated molecules, harmonic)

C[C@H](Cc1ccccc1)OC(=O)CS, C11H14O2S

Vibrational wavenumbers, cm⁻¹: 23, 34, 41, 57, 94, 102, 156, 189, 237, 249, 251, 310, 360, 383, 412, 431, 456, 512, 583, 617, 629, 712, 722, 756, 761, 840, 842, 862, 865, 899, 918, 936, 985, 990, 1007, 1019, 1030, 1050, 1074, 1097, 1123, 1173, 1175, 1177, 1200, 1233, 1250, 1274, 1316, 1326, 1335, 1361, 1384, 1401, 1424, 1465, 1488, 1490, 1499, 1508, 1534, 1633, 1655, 1791, 2714, 3046, 3048, 3086, 3091, 3106, 3129, 3138, 3164, 3169, 3171, 3186, 3195, 3207
Zero-point energy: 143.2 kcal/mol
Entropy at 298.15 K (vibrations below 60 cm^-1 counted as 60): 505.2 J/(mol K)
Rotational constants (GHz): 1.819, 0.239, 0.224

CCCOC(=O)c1cccc(S(C)(=O)=O)c1, C11H14O4S

Vibrational wavenumbers, cm⁻¹: 20, 31, 51, 65, 79, 107, 135, 159, 207, 210, 224, 259, 273, 297, 303, 319, 357, 408, 430, 458, 463, 523, 538, 558, 667, 694, 747, 761, 773, 796, 839, 882, 919, 922, 946, 968, 972, 975, 980, 1015, 1018, 1087, 1104, 1114, 1138, 1160, 1181, 1182, 1193, 1280, 1297, 1314, 1332, 1339, 1352, 1381, 1387, 1420, 1429, 1451, 1460, 1462, 1488, 1505, 1512, 1516, 1519, 1628, 1646, 1779, 3043, 3046, 3060, 3060, 3087, 3115, 3121, 3130, 3166, 3176, 3198, 3210, 3218, 3219
Zero-point energy: 149.9 kcal/mol
Entropy at 298.15 K (vibrations below 60 cm^-1 counted as 60): 540.9 J/(mol K)
Rotational constants (GHz): 0.705, 0.278, 0.212

CN(CS(C)(=O)=O)C(=O)CC=O, C6H11NO4S

Vibrational wavenumbers, cm⁻¹: 46, 52, 78, 96, 113, 134, 162, 173, 212, 236, 256, 299, 350, 367, 421, 462, 479, 534, 542, 599, 698, 719, 747, 798, 862, 914, 939, 983, 992, 1023, 1050, 1144, 1153, 1171, 1198, 1253, 1316, 1327, 1339, 1362, 1376, 1412, 1430, 1435, 1452, 1465, 1471, 1489, 1500, 1533, 1726, 1779, 2957, 3060, 3060, 3065, 3075, 3110, 3140, 3158, 3164, 3166, 3182
Zero-point energy: 112.7 kcal/mol
Entropy at 298.15 K (vibrations below 60 cm^-1 counted as 60): 483.3 J/(mol K)
Rotational constants (GHz): 1.458, 0.566, 0.551

OC/C=N\CCl, C3H6ClNO

Vibrational wavenumbers, cm⁻¹: 87, 103, 192, 272, 358, 429, 527, 607, 733, 868, 962, 1001, 1011, 1074, 1104, 1213, 1240, 1324, 1370, 1408, 1430, 1507, 1521, 1708, 3058, 3086, 3110, 3130, 3174, 3804
Zero-point energy: 59.2 kcal/mol
Entropy at 298.15 K (vibrations below 60 cm^-1 counted as 60): 344.8 J/(mol K)
Rotational constants (GHz): 4.042, 2.244, 1.591

C#CCc1ncccc1OC, C9H9NO

Vibrational wavenumbers, cm⁻¹: 43, 81, 97, 169, 223, 253, 306, 311, 333, 403, 476, 496, 549, 584, 625, 637, 650, 749, 789, 808, 874, 922, 930, 962, 983, 1065, 1094, 1144, 1183, 1196, 1212, 1229, 1255, 1312, 1339, 1346, 1465, 1469, 1495, 1500, 1507, 1517, 1628, 1636, 2178, 3024, 3060, 3093, 3120, 3164, 3186, 3205, 3221, 3467
Zero-point energy: 99.4 kcal/mol
Entropy at 298.15 K (vibrations below 60 cm^-1 counted as 60): 415.4 J/(mol K)
Rotational constants (GHz): 1.456, 1.047, 0.682

C#CCc1cccc(C(=O)OC)c1, C11H10O2

Vibrational wavenumbers, cm⁻¹: 8, 43, 101, 106, 158, 159, 189, 214, 258, 312, 346, 356, 424, 429, 497, 510, 626, 643, 658, 687, 694, 756, 801, 827, 875, 905, 955, 975, 978, 1007, 1019, 1034, 1116, 1139, 1186, 1188, 1206, 1230, 1245, 1300, 1326, 1340, 1353, 1471, 1474, 1485, 1496, 1509, 1524, 1637, 1659, 1778, 2180, 3042, 3067, 3077, 3150, 3180, 3188, 3190, 3204, 3225, 3465
Zero-point energy: 113.2 kcal/mol
Entropy at 298.15 K (vibrations below 60 cm^-1 counted as 60): 460.2 J/(mol K)
Rotational constants (GHz): 2.484, 0.368, 0.322